## Reaction thermochemistry, computed (isolated molecules, 298.15 K, from a machine-learned potential, ±2 kJ/mol)

reaction,reaction enthalpy (kJ/mol),ΔG (kJ/mol)
FCN1CCCO1 + ClCl (chlorine) → FCN1OCCC1Cl + Cl (hydrogen chloride),-122,-121
FCN1CCCO1 + ClCl (chlorine) → FCN1CC(Cl)CO1 + Cl (hydrogen chloride),-121,-119